**Reaction enthalpies from bond strengths (calculated, gas phase, 298.15 K, bond dissociation enthalpies in kJ/mol, machine-learned potential, ±2 kJ/mol)**

2-carboxypyridine, O=C(O)c1ccccn1 + hydrogen bromide, Br -> O=C(O)Br + pyridine, c1ccncc1; broken C-C in 2-carboxypyridine, O=C(O)c1ccccn1 429.6, Br-H in hydrogen bromide, Br 364.7; formed C-Br in O=C(O)Br 287.7, C-H in pyridine, c1ccncc1 448.8; ΔH 794.3 - 736.5 = 57.8 kJ/mol

C=CC=C(C(=O)CO)c1ccc([N+](=O)[O-])cc1 + ammonia, N -> NC(=O)CO + C=CC=Cc1ccc([N+](=O)[O-])cc1; broken C-C in C=CC=C(C(=O)CO)c1ccc([N+](=O)[O-])cc1 373.3, N-H in ammonia, N 448.6; formed C-N in NC(=O)CO 422.8, C-H in C=CC=Cc1ccc([N+](=O)[O-])cc1 436.7; ΔH 821.9 - 859.5 = -37.6 kJ/mol